Bond strengths of COCC(=O)N=CC(F)F, computed (gas phase, 298.15 K, ±2 kJ/mol)

| bond | radicals formed | bond dissociation enthalpy (kJ/mol) |
| --- | --- | --- |
| C-F | COCC(=O)N=C[CH]F + [F] | 434 |
| C-H | COCC(=O)N=[C]C(F)F + [H] | 420 |
| C-H | [CH2]OCC(=O)N=CC(F)F + [H] | 409 |
| C-C | [CH]=NC(=O)COC + F[CH]F | 382 |
| C-H | COCC(=O)N=C[C](F)F + [H] | 373 |
| C-O | [CH3] + [O]CC(=O)N=CC(F)F | 354 |
| C-H | CO[CH]C(=O)N=CC(F)F + [H] | 350 |
| C-O | C[O] + [CH2]C(=O)N=CC(F)F | 325 |
| C-N | COC[C]=O + [N]=CC(F)F | 317 |
| C-C | [CH2]OC + O=[C]N=CC(F)F | 272 |